# Computed reaction energies (isolated molecules, 298.15 K, ±3 kJ/mol)

reaction: type; ΔH (kJ/mol); Gibbs energy of reaction (kJ/mol); log10 K
O=C(O)COc1cccc(Cl)c1 + ClCl ⇌ O=C(O)COc1cc(Cl)cc(Cl)c1 + Cl: chlorination of the aromatic ring; -119; -117; 20.4
O=C(O)COc1cccc(Cl)c1 ⇌ COc1cccc(Cl)c1 + O=C=O: loss of carbon dioxide; -38; -83; 14.6
COC(=O)C1CCCC(C(=O)OC)C1 + ClCl ⇌ COC(=O)C1CCCC(C(=O)OCCl)C1 + Cl: chlorination of a saturated carbon; -119; -115; 20.1
COC(=O)C1CCCC(C(=O)OC)C1 + C ⇌ COC(=O)C1CCCC(C)C1 + COC=O: exchange of groups with methane; 35; 27; -4.7
COC(=O)C(N)C(=O)OCO + C ⇌ CC(N)C(=O)OCO + COC=O: exchange of groups with methane; 21; 12; -2.1
COC(=O)C(N)C(=O)OCO + C ⇌ COC(=O)C(C)N + O=COCO: exchange of groups with methane; 24; 14; -2.5